Bond dissociation enthalpies of O=[N+]([O-])c1ccc(Br)cn1 (computed, gas phase, 298.15 K, ±0.5 kcal/mol):

| bond | radicals formed | bond dissociation enthalpy (kcal/mol) |
| --- | --- | --- |
| C-N | O=[N+][O-] + Brc1cc[c]nc1 | 66.0 |
| C-Br | O=[N+]([O-])c1cc[c]cn1 + bromine atom ([Br]) | 81.9 |
| C-H | O=[N+]([O-])c1ccc(Br)[c]n1 + hydrogen atom ([H]) | 110.1 |
| C-H | O=[N+]([O-])c1c[c]c(Br)cn1 + hydrogen atom ([H]) | 114.5 |
| C-H | O=[N+]([O-])c1[c]cc(Br)cn1 + hydrogen atom ([H]) | 115.2 |